## Bonds broken and formed (computed, gas phase, 298.15 K, bond dissociation enthalpies in kJ/mol, machine-learned potential, ±2 kJ/mol)

CC(=O)NC=Cc1nnsn1 + O → CC(=O)O + NC=Cc1nnsn1
Broken: C-N in CC(=O)NC=Cc1nnsn1 353.2, O-H in O 496.4
Formed: C-O in CC(=O)O 457.5, N-H in NC=Cc1nnsn1 381.2
ΔH = 849.6 - 838.7 = 10.9 kJ/mol

C=CC(Br)CC + F → C=CC(Br)C(C)F + [H][H]
Broken: C-H in C=CC(Br)CC 399.5, F-H in F 570.3
Formed: C-F in C=CC(Br)C(C)F 458.1, H-H in [H][H] 435.4
ΔH = 969.8 - 893.5 = 76.3 kJ/mol

N#CCC1C=CC1 + BrBr → N#CCBr + BrC1C=CC1
Broken: C-C in N#CCC1C=CC1 313.1, Br-Br in BrBr 192.5
Formed: C-Br in N#CCBr 242.7, C-Br in BrC1C=CC1 262.4
ΔH = 505.6 - 505.1 = 0.5 kJ/mol